**Geometry, calculated (isolated molecules, Å, at the energy minimum)**

C=C/C=C(/C=C)C(=O)CCO, C9H12O2

23
C=C/C=C(/C=C)C(=O)CCO
H 1.576 -3.506 -2.216
H -0.621 1.141 3.891
C -1.088 2.227 -1.470
H -0.124 -1.066 3.006
H 1.040 -1.235 -1.538
C 0.245 0.687 0.013
C 0.294 -0.465 0.975
H -0.292 1.908 2.246
H 0.630 -2.509 1.273
C 1.002 -2.037 -0.810
H 0.693 2.120 -2.163
H -0.857 3.081 -0.826
H -2.076 2.388 -1.897
H 1.285 -4.105 -0.491
O 1.228 1.363 -0.218
C -0.078 -0.199 2.357
C 0.633 -1.700 0.550
C -0.350 1.014 2.854
C 1.302 -3.284 -1.195
O -0.185 2.157 -2.555
H -1.316 0.089 -1.274
C -1.087 0.954 -0.645
H -1.853 0.979 0.134

Rotational constants (GHz): 1.176, 0.852, 0.556

NN[C@H]1CCC[C@H](C#CNS(=O)(=O)c2ccccc2)C1, C14H19N3O2S

39
NN[C@H]1CCC[C@H](C#CNS(=O)(=O)c2ccccc2)C1
C -2.062 -0.136 0.467
H 2.209 -4.982 -1.457
C 0.763 1.717 1.697
H 3.127 -1.168 0.269
H 1.230 -0.152 -0.978
N -2.011 -1.522 -1.683
O -1.034 -2.118 -3.834
N 0.247 3.465 0.077
C 1.444 -1.208 -1.056
C 1.988 -3.931 -1.340
C -2.068 -0.834 -0.517
C -0.161 2.154 0.569
C 0.919 -3.370 -2.027
C -1.601 2.194 1.061
H 0.307 -3.964 -2.691
C -1.109 0.370 2.716
C -2.042 0.817 1.583
H -2.268 2.514 0.259
C 0.656 -2.012 -1.873
H 1.253 3.477 -0.024
H 0.993 0.094 3.102
H -1.403 -0.618 3.072
H -1.671 2.924 1.871
N -0.280 3.789 -1.209
H -3.060 0.898 1.971
H -1.180 4.228 -1.073
C 2.508 -1.782 -0.370
O -0.511 0.097 -2.794
H -2.423 -2.442 -1.729
C 2.776 -3.139 -0.509
H -1.232 1.070 3.546
H 0.734 2.478 2.482
H 3.606 -3.581 0.023
H -0.433 2.944 -1.756
S -0.723 -1.307 -2.706
H 0.477 -0.410 1.503
H 1.794 1.673 1.334
C 0.347 0.362 2.265
H -0.105 1.410 -0.242

Rotational constants (GHz): 0.442, 0.230, 0.202

NN[C@H]1CCC[C@@H](C#CNS(=O)(=O)c2ccccc2)C1, C14H19N3O2S

39
NN[C@H]1CCC[C@@H](C#CNS(=O)(=O)c2ccccc2)C1
N 1.464 -2.224 -4.142
N 1.783 -2.560 -2.789
O -2.663 4.587 1.353
S -2.355 3.198 1.417
H 2.985 2.520 2.952
C 1.053 1.602 2.804
N -2.355 2.710 -0.174
H -0.069 -3.577 1.270
C 1.526 3.884 2.172
H -1.925 -1.633 -1.337
H 1.200 -3.048 -4.672
C -0.279 1.769 2.443
O -3.152 2.265 2.133
C -1.123 -1.058 -0.861
H 1.386 0.652 3.198
H 2.188 -3.489 -2.743
H -0.998 0.972 2.553
C 1.952 2.654 2.667
H 2.292 -1.833 -4.566
H -2.081 3.449 -0.805
C -1.588 0.315 -0.666
H -0.157 5.013 1.429
C 0.112 -1.106 -1.767
H -0.103 -0.654 -2.734
C 0.893 -3.187 -0.623
C -0.318 -3.138 0.303
H 1.731 -2.652 -0.169
H 0.920 -0.533 -1.304
H 2.224 4.703 2.080
H 1.211 -4.222 -0.772
C -0.689 3.001 1.941
H -0.232 -3.106 -2.444
H -0.040 -1.112 0.989
C 0.582 -2.538 -1.963
C 0.199 4.064 1.802
H -1.124 -3.743 -0.121
C -0.811 -1.708 0.493
H -1.698 -1.685 1.127
C -1.943 1.451 -0.473

Rotational constants (GHz): 0.506, 0.155, 0.143